**Bonds broken and formed, computed (isolated molecules, 298.15 K, bond dissociation enthalpies in kcal/mol, machine-learned potential, ±0.6 kcal/mol)**

C=CSC(C=C)c1ccc(Cl)cc1 + hydrogen ([H][H]) → C=CSC(C=C)c1ccccc1 + hydrogen chloride (Cl)
Broken: C-Cl in C=CSC(C=C)c1ccc(Cl)cc1 97.1, H-H in hydrogen ([H][H]) 104.1
Formed: C-H in C=CSC(C=C)c1ccccc1 113.0, Cl-H in hydrogen chloride (Cl) 103.0
ΔH = 201.2 - 216.0 = -14.8 kcal/mol